Enthalpies of isomers of C11H17NO2Si, calculated (gas phase, 298.15 K, from a machine-learned potential, ±0.011 eV)

isomer: relative enthalpy (eV)
COc1cccc([Si](C)(C)C/C=N/O)c1: 0.019
COc1cccc([Si](C)(C)C/C=N\O)c1: 0.000